## Weakest bonds, calculated (gas phase, 298.15 K, from a machine-learned potential, ±2 kJ/mol)

molecule	weakest bond	bond dissociation enthalpy (kJ/mol)
O=C(CO[N+](=O)[O-])NCBr	N-O	158.1